Computed reaction enthalpies from bond strengths (gas phase, 298.15 K, bond dissociation enthalpies in kcal/mol, ±0.5 kcal/mol)

CC(=O)OCCCCCCl + Br -> ClCCBr + CCCOC(C)=O; broken C-C in CC(=O)OCCCCCCl 89.5, Br-H in Br 87.2; formed C-Br in ClCCBr 70.1, C-H in CCCOC(C)=O 101.8; ΔH 176.7 - 171.9 = 4.8 kcal/mol